## Bonds broken and formed, computed (isolated molecules, 298.15 K, bond dissociation enthalpies in kcal/mol, machine-learned potential, ±0.6 kcal/mol)

NC(=O)c1cc(Cl)ccc1C1CC1 + O -> O=C(O)c1cc(Cl)ccc1C1CC1 + N: ΔH 1.0 kcal/mol
  broken: C-N in NC(=O)c1cc(Cl)ccc1C1CC1 97.7, O-H in O 118.6
  formed: C-O in O=C(O)c1cc(Cl)ccc1C1CC1 108.1, N-H in N 107.2